Tautomeric equilibria, calculated (isolated molecules, 298.15 K, ±0.014 to 0.04 eV):

| tautomer A | tautomer B | ΔH (A to B) (eV) | ΔG (A to B) (eV) | B at equilibrium (%) |
| --- | --- | --- | --- | --- |
| CC(O)=NC(O)Cc1cn(C#N)nn1 | CC(=O)NC(O)Cc1cn(C#N)nn1 | -0.491 | -0.539 | >99 |
| C=C(O)NC(O)Cc1cn(C#N)nn1 | CC(=O)NC(O)Cc1cn(C#N)nn1 | -1.095 | -1.125 | >99 |
| C#CC(O)=CC=C(O)Br | C#CC(=O)CCC(=O)Br | -0.950 | -0.976 | >99 |
| C#CC(=O)CC=C(O)Br | C#CC(=O)CCC(=O)Br | -0.811 | -0.839 | >99 |
| C#CC(O)=CCC(=O)Br | C#CC(=O)CCC(=O)Br | -0.375 | -0.364 | >99 |
| C=C(O)c1cccc(C2CC2)c1OC | COc1c(C(C)=O)cccc1C1CC1 | -0.411 | -0.434 | >99 |
| C=CC1=NC=CNC1=CC1Cc2cc(SC)nc(SCCN)c2C1 | C=Cc1nccnc1CC1Cc2cc(SC)nc(SCCN)c2C1 | -0.898 | -0.846 | >99 |
| CC=c1nccnc1=CC1Cc2cc(SC)nc(SCCN)c2C1 | C=Cc1nccnc1CC1Cc2cc(SC)nc(SCCN)c2C1 | -0.853 | -0.805 | >99 |
| CC(O)=CC(O)(C#N)CCl | CC(=O)CC(O)(C#N)CCl | -0.466 | -0.481 | >99 |
| C=C(O)CC(O)(C#N)CCl | CC(=O)CC(O)(C#N)CCl | -0.524 | -0.546 | >99 |
| C=C(O)Oc1ncccc1N | CC(=O)Oc1ncccc1N | -0.879 | -0.910 | >99 |
| C=C(O)N=C1C=CN=CC1=CC | C=Cc1cnccc1NC(C)=O | -1.776 | -1.799 | >99 |
| CC=C1C=NC=CC1=NC(C)=O | C=Cc1cnccc1NC(C)=O | -1.057 | -1.043 | >99 |
| C=Cc1c[nH]ccc1=NC(=C)O | C=Cc1cnccc1NC(C)=O | -1.431 | -1.461 | >99 |
| C=Cc1cnccc1NC(=C)O | C=Cc1cnccc1NC(C)=O | -0.986 | -1.010 | >99 |
| NC(O)=CSCCl | NC(=O)CSCCl | -0.786 | -0.788 | >99 |
| N=C(O)CSCCl | NC(=O)CSCCl | -0.474 | -0.494 | >99 |
| C=C(O)c1ccc(Cl)nc1 | CC(=O)c1ccc(Cl)nc1 | -0.514 | -0.531 | >99 |
| C#CCC=C(O)SCCOC | C#CCCC(=O)SCCOC | -0.739 | -0.785 | >99 |
| C=C(O)N1CC(Cc2ccccc2)CC1=O | CC(=O)N1CC(Cc2ccccc2)CC1=O | -0.723 | -0.752 | >99 |
| CC(=O)N1CC(Cc2ccccc2)C=C1O | CC(=O)N1CC(Cc2ccccc2)CC1=O | -0.765 | -0.808 | >99 |
| C=C(O)N1CC(Cc2ccccc2)C=C1O | CC(=O)N1CC(Cc2ccccc2)CC1=O | -1.975 | -1.993 | >99 |
| COC(O)=CC(C)CN | COC(=O)CC(C)CN | -0.978 | -1.006 | >99 |